**Conformers of CC(C)(CB(O)O)[C@]1(C)CO[C@H]2SCC[C@@]2([N+](=O)[O-])[C@@H]1O (computed, isolated molecules, atoms numbered as in the SMILES, hydrogens last, machine-learned potential, ±0.4 kJ/mol)**

conformer	shape	energy above the lowest (kJ/mol)
1	C1-C2-C4-B5 59°; C2-C4-B5-O6 -43°; C4-B5-O6-H30 -177°; C4-B5-O7-H31 -5°; C1-C2-C8-C9 40°; C2 on C8 equatorial; C9 on C8 axial; S13 on C12 equatorial; C15 on C16 axial; N17 on C16 equatorial; O21 on C20 axial; hydrogen bond O21-H···O19 2.28 Å	0.00
2	C1-C2-C4-B5 52°; C2-C4-B5-O6 -94°; C4-B5-O6-H30 -179°; C4-B5-O7-H31 1°; C1-C2-C8-C9 42°; C2 on C8 equatorial; C9 on C8 axial; S13 on C12 equatorial; C15 on C16 axial; N17 on C16 equatorial; O21 on C20 axial; hydrogen bond O21-H···O18 2.10 Å	6.08
3	C1-C2-C4-B5 -169°; C2-C4-B5-O6 77°; C4-B5-O6-H30 -178°; C4-B5-O7-H31 -171°; C1-C2-C8-C9 40°; C2 on C8 equatorial; C9 on C8 axial; S13 on C12 equatorial; C15 on C16 axial; N17 on C16 equatorial; O21 on C20 axial; hydrogen bond O21-H···O7 2.15 Å	7.96
4	C1-C2-C4-B5 179°; C2-C4-B5-O6 -116°; C4-B5-O6-H30 -178°; C4-B5-O7-H31 178°; C1-C2-C8-C9 -79°; C2 on C8 equatorial; C9 on C8 axial; S13 on C12 equatorial; C15 on C16 axial; N17 on C16 equatorial; O21 on C20 axial; hydrogen bond O21-H···O18 2.28 Å	12.42
5	C1-C2-C4-B5 69°; C2-C4-B5-O6 -78°; C4-B5-O6-H30 -179°; C4-B5-O7-H31 180°; C1-C2-C8-C9 49°; hydrogen bond O21-H···O11 2.28 Å	17.90